Bond lengths and angles (computed, gas phase, atoms numbered as in the SMILES, hydrogens last)

**CC(=O)/C=C(/O)CC#N**

| bond | length (Å) |
| --- | --- |
| C1-C2 | 1.507 |
| C2=O3 | 1.223 |
| C2-C4 | 1.464 |
| C4=C5 | 1.346 |
| C5-O6 | 1.344 |
| C5-C7 | 1.515 |
| C7-C8 | 1.460 |
| C8#N9 | 1.157 |

| angle | value (degrees) |
| --- | --- |
| C1-C2-O3 | 121.2 |
| C1-C2-C4 | 115.7 |
| O3-C2-C4 | 123.1 |
| C2-C4-C5 | 123.6 |
| C4-C5-O6 | 118.5 |
| C4-C5-C7 | 123.3 |
| O6-C5-C7 | 118.2 |
| C5-C7-C8 | 111.3 |
| C7-C8-N9 | 174.7 |

**CC(=O)/C=C(/O)CC(=O)O**

| bond | length (Å) |
| --- | --- |
| C1-C2 | 1.509 |
| C2=O3 | 1.224 |
| C2-C4 | 1.460 |
| C4=C5 | 1.350 |
| C5-O6 | 1.339 |
| C5-C7 | 1.509 |
| C7-C8 | 1.500 |
| C8=O9 | 1.213 |
| C8-O10 | 1.335 |

| angle | value (degrees) |
| --- | --- |
| C1-C2-O3 | 120.7 |
| C1-C2-C4 | 115.5 |
| O3-C2-C4 | 123.8 |
| C2-C4-C5 | 124.5 |
| C4-C5-O6 | 118.4 |
| C4-C5-C7 | 122.7 |
| O6-C5-C7 | 118.9 |
| C5-C7-C8 | 116.8 |
| C7-C8-O9 | 127.0 |
| C7-C8-O10 | 111.2 |
| O9-C8-O10 | 121.8 |

**CC(=O)/C=C(/O)CN**

| bond | length (Å) |
| --- | --- |
| C1-C2 | 1.510 |
| C2=O3 | 1.226 |
| C2-C4 | 1.456 |
| C4=C5 | 1.350 |
| C5-O6 | 1.334 |
| C5-C7 | 1.519 |
| C7-N8 | 1.468 |

| angle | value (degrees) |
| --- | --- |
| C1-C2-O3 | 120.7 |
| C1-C2-C4 | 115.8 |
| O3-C2-C4 | 123.5 |
| C2-C4-C5 | 122.9 |
| C4-C5-O6 | 120.5 |
| C4-C5-C7 | 125.4 |
| O6-C5-C7 | 114.2 |
| C5-C7-N8 | 109.2 |